Effects of one substituent, computed (isolated molecules, 298.15 K, machine-learned potential, ±2 kJ/mol):

**Bond dissociation enthalpy**

substituent: molecule, product, bond dissociation enthalpy (kJ/mol)
- formyl: CS(=O)(=O)CSCC=O, CS(=O)(=O)CS[CH]C=O + [H], 359
- ethynyl: C#CCSCS(C)(=O)=O, C#C[CH]SCS(C)(=O)=O + [H], 361
- cyano: CS(=O)(=O)CSCC#N, CS(=O)(=O)CS[CH]C#N + [H], 371
- nitro: CS(=O)(=O)CSC[N+](=O)[O-], CS(=O)(=O)CS[CH][N+](=O)[O-] + [H], 385
- cyclopropyl: CS(=O)(=O)CSCC1CC1, CS(=O)(=O)CS[CH]C1CC1 + [H], 395
- tert-butyl: CC(C)(C)CSCS(C)(=O)=O, CC(C)(C)[CH]SCS(C)(=O)=O + [H], 397
- hydroxymethyl: CS(=O)(=O)CSCCO, CS(=O)(=O)CS[CH]CO + [H], 398
- aminomethyl: CS(=O)(=O)CSCCN, CS(=O)(=O)CS[CH]CN + [H], 398

- hydroxy: NN1CCC(O)CC1, NN1[CH]CC(O)CC1 + [H], 388
- methylthio: CSC1CCN(N)CC1, CSC1C[CH]N(N)CC1 + [H], 388
- methoxy: COC1CCN(N)CC1, COC1C[CH]N(N)CC1 + [H], 388
- H: NN1CCCCC1, NN1[CH]CCCC1 + [H], 388
- hydroxymethyl: NN1CCC(CO)CC1, NN1[CH]CC(CO)CC1 + [H], 388
- carboxy: NN1CCC(C(=O)O)CC1, NN1[CH]CC(C(=O)O)CC1 + [H], 389
- methylsulfonyl: CS(=O)(=O)C1CCN(N)CC1, CS(=O)(=O)C1C[CH]N(N)CC1 + [H], 389
- trifluoromethyl: NN1CCC(C(F)(F)F)CC1, NN1[CH]CC(C(F)(F)F)CC1 + [H], 390

**Hydrolysis of the C(=O)-N bond with O**

substituent: molecule, product, reaction enthalpy (kJ/mol)
- mercapto: CN(CS)C(=O)CS, CNCS + O=C(O)CS, 28
- methylthio: CSCN(C)C(=O)CS, CNCSC + O=C(O)CS, 29
- 2-furyl: CN(Cc1ccco1)C(=O)CS, CNCc1ccco1 + O=C(O)CS, 29
- methylsulfonyl: CN(CS(C)(=O)=O)C(=O)CS, CNCS(C)(=O)=O + O=C(O)CS, 31
- tert-butyl: CN(CC(C)(C)C)C(=O)CS, CNCC(C)(C)C + O=C(O)CS, 32
- dimethylamino: CN(C)CN(C)C(=O)CS, CNCN(C)C + O=C(O)CS, 33
- 4-methoxyphenyl: COc1ccc(CN(C)C(=O)CS)cc1, CNCc1ccc(OC)cc1 + O=C(O)CS, 34
- 4-aminophenyl: CN(Cc1ccc(N)cc1)C(=O)CS, CNCc1ccc(N)cc1 + O=C(O)CS, 34